## Computed conformers (isolated molecules, atoms numbered as in the SMILES, hydrogens last, ±0.4 kJ/mol)

### OC[C@H](B(O)O)C1(CCCOB(O)[C@H]2NCCS2)CCCCC1

conformer: shape | relative energy (kJ/mol)
1: H24-O1-C2-C3 -59°; O1-C2-C3-B4 68°; C2-C3-B4-O5 142°; C3-B4-O5-H28 -10°; C3-B4-O6-H29 177°; C3 on C7 equatorial; C8 on C7 axial; hydrogen bond O1-H···O6 2.02 Å | 0.0
2: H24-O1-C2-C3 180°; O1-C2-C3-B4 62°; C2-C3-B4-O5 148°; C3-B4-O5-H28 -179°; C3-B4-O6-H29 -3°; hydrogen bond O6-H···O1 1.91 Å | 27.1
3: H24-O1-C2-C3 166°; O1-C2-C3-B4 -63°; C2-C3-B4-O5 -43°; C3-B4-O5-H28 177°; C3-B4-O6-H29 -3° | 54.4

### OC[C@H](B(O)O)C1(CCCOB(O)[C@@H]2NCCS2)CCCCC1

1: H24-O1-C2-C3 74°; O1-C2-C3-B4 -51°; C2-C3-B4-O5 -26°; C3-B4-O5-H28 180°; C3-B4-O6-H29 -2°; C3 on C7 equatorial; C8 on C7 axial; hydrogen bond O1-H···O5 2.23 Å | 0.0
2: H24-O1-C2-C3 -174°; O1-C2-C3-B4 53°; C2-C3-B4-O5 -28°; C3-B4-O5-H28 -1°; C3-B4-O6-H29 179°; C3 on C7 axial; C8 on C7 equatorial; hydrogen bond O5-H···O1 1.86 Å | 1.3
3: H24-O1-C2-C3 -68°; O1-C2-C3-B4 -64°; C2-C3-B4-O5 -15°; C3-B4-O5-H28 -176°; C3-B4-O6-H29 168°; C3 on C7 axial; C8 on C7 equatorial | 16.5
4: H24-O1-C2-C3 -175°; O1-C2-C3-B4 58°; C2-C3-B4-O5 145°; C3-B4-O5-H28 -180°; C3-B4-O6-H29 0°; hydrogen bond O6-H···O1 1.90 Å; hydrogen bond O13-H···N15 2.24 Å | 18.3
5: H24-O1-C2-C3 54°; O1-C2-C3-B4 -169°; C2-C3-B4-O5 -57°; C3-B4-O5-H28 178°; C3-B4-O6-H29 -179°; C3 on C7 axial; C8 on C7 equatorial | 20.8

### CC#CCOOC(C)=O

1: C3-C4-O5-O6 -64°; C4-O5-O6-C7 -87°; O5-O6-C7-C8 -177° | 0.0
2: C3-C4-O5-O6 -66°; C4-O5-O6-C7 111°; O5-O6-C7-C8 -180° | 0.6
3: C3-C4-O5-O6 70°; C4-O5-O6-C7 -118°; O5-O6-C7-C8 -2° | 1.1
4: C3-C4-O5-O6 -176°; C4-O5-O6-C7 -89°; O5-O6-C7-C8 -176° | 2.0
5: C3-C4-O5-O6 -178°; C4-O5-O6-C7 -122°; O5-O6-C7-C8 1° | 7.7

### C[Si](C)(C)[C@H]1S[C@H]2CCCC[C@H]12

1: C1-Si2-C5-S6 178°; S6 on C7 equatorial; C5 on C12 equatorial | 0.0
2: C1-Si2-C5-S6 180° | 18.3

### C[Si](C)(C)[C@H]1S[C@@H]2CCCC[C@H]21

1: C1-Si2-C5-S6 67°; S6 on C7 equatorial; C5 on C12 equatorial | 0.0
2: C1-Si2-C5-S6 64° | 19.0

### CC(=O)Nc1nnoc1[C@H](C)NS(=O)(=O)C1CCCCC1

1: C1-C2-N4-C5 178°; C2-N4-C5-N6 -68°; O8-C9-C10-C11 47°; C9-C10-N12-S13 -81°; C10-N12-S13-O14 138°; S13 on C16 equatorial; hydrogen bond N4-H···O15 2.09 Å | 0.0
2: C1-C2-N4-C5 170°; C2-N4-C5-N6 -135°; O8-C9-C10-C11 64°; C9-C10-N12-S13 -142°; C10-N12-S13-O14 -144°; S13 on C16 equatorial | 0.4
3: C1-C2-N4-C5 -178°; C2-N4-C5-N6 128°; O8-C9-C10-C11 -67°; C9-C10-N12-S13 -72°; C10-N12-S13-O14 145°; hydrogen bond N12-H···O3 1.95 Å | 5.0
4: C1-C2-N4-C5 174°; C2-N4-C5-N6 -127°; O8-C9-C10-C11 -141°; C9-C10-N12-S13 -160°; C10-N12-S13-O14 8°; S13 on C16 axial; hydrogen bond N12-H···O3 1.98 Å | 7.3
5: C1-C2-N4-C5 175°; C2-N4-C5-N6 -142°; O8-C9-C10-C11 -15°; C9-C10-N12-S13 81°; C10-N12-S13-O14 178°; S13 on C16 equatorial; hydrogen bond N12-H···O3 2.13 Å | 11.2